Vibrations (calculated, gas phase, harmonic):

**COc1ccc(C2=CCC[C@H]2C=O)cc1, C13H14O2**

Harmonic vibrations (cm^-1): 37, 54, 74, 93, 113, 127, 192, 238, 253, 261, 269, 334, 346, 405, 424, 477, 493, 520, 604, 613, 648, 683, 733, 805, 816, 827, 842, 852, 883, 921, 959, 966, 978, 981, 1004, 1030, 1032, 1081, 1084, 1100, 1135, 1183, 1195, 1207, 1214, 1218, 1261, 1278, 1288, 1304, 1319, 1335, 1342, 1348, 1364, 1415, 1455, 1480, 1491, 1507, 1509, 1518, 1556, 1620, 1659, 1672, 1774, 2905, 3024, 3026, 3060, 3075, 3086, 3092, 3111, 3159, 3186, 3196, 3199, 3207, 3223
Zero-point energy: 6.531 eV
Entropy at 298.15 K (vibrations below 60 cm^-1 counted as 60): 488.2 J/(mol K)
Rotational constants (GHz): 1.344, 0.316, 0.265

**COc1ccc(C2=CCC[C@H]2[SiH3])cc1, C12H16OSi**

Harmonic vibrations (cm^-1): 22, 50, 95, 109, 117, 133, 157, 210, 243, 257, 263, 309, 340, 416, 421, 490, 504, 550, 562, 606, 634, 650, 674, 732, 776, 801, 810, 825, 847, 865, 887, 934, 940, 946, 961, 964, 976, 988, 1002, 1030, 1042, 1065, 1085, 1132, 1140, 1183, 1196, 1202, 1214, 1233, 1258, 1275, 1297, 1310, 1331, 1339, 1346, 1363, 1453, 1480, 1491, 1506, 1508, 1518, 1554, 1620, 1656, 1666, 2235, 2244, 2254, 3018, 3022, 3040, 3051, 3078, 3090, 3094, 3158, 3189, 3196, 3200, 3209, 3221
Zero-point energy: 6.686 eV
Entropy at 298.15 K (vibrations below 60 cm^-1 counted as 60): 491.2 J/(mol K)
Rotational constants (GHz): 1.439, 0.299, 0.265

**COc1ccc([C@H]2CCC=C2C2CCC2)cc1, C16H20O**

Harmonic vibrations (cm^-1): 14, 39, 45, 77, 92, 119, 132, 152, 186, 219, 239, 267, 306, 333, 358, 421, 432, 456, 488, 538, 553, 624, 642, 682, 709, 745, 761, 792, 811, 823, 831, 841, 849, 872, 910, 928, 938, 942, 956, 958, 976, 978, 1015, 1030, 1044, 1055, 1067, 1084, 1126, 1134, 1164, 1182, 1183, 1195, 1200, 1213, 1228, 1240, 1249, 1255, 1261, 1270, 1271, 1279, 1286, 1291, 1310, 1329, 1336, 1346, 1373, 1403, 1454, 1479, 1482, 1489, 1490, 1506, 1509, 1517, 1518, 1552, 1629, 1663, 1700, 3019, 3022, 3028, 3029, 3054, 3058, 3060, 3068, 3073, 3086, 3112, 3113, 3118, 3133, 3156, 3169, 3173, 3187, 3202, 3217
Zero-point energy: 8.773 eV
Entropy at 298.15 K (vibrations below 60 cm^-1 counted as 60): 528.7 J/(mol K)
Rotational constants (GHz): 0.768, 0.262, 0.224

**COc1ccc([C@H]2CCC=C2CO)cc1, C13H16O2**

Harmonic vibrations (cm^-1): 35, 51, 77, 85, 107, 157, 174, 204, 231, 264, 293, 324, 348, 360, 418, 436, 463, 484, 552, 593, 624, 647, 671, 742, 772, 822, 828, 836, 847, 872, 922, 941, 947, 962, 983, 998, 1022, 1030, 1061, 1072, 1083, 1125, 1166, 1183, 1193, 1194, 1209, 1214, 1236, 1250, 1269, 1279, 1299, 1322, 1333, 1339, 1358, 1382, 1387, 1412, 1455, 1480, 1489, 1500, 1506, 1507, 1518, 1553, 1628, 1664, 1699, 3012, 3013, 3021, 3025, 3052, 3081, 3089, 3107, 3111, 3160, 3167, 3168, 3186, 3205, 3220, 3812
Zero-point energy: 7.186 eV
Entropy at 298.15 K (vibrations below 60 cm^-1 counted as 60): 494.5 J/(mol K)
Rotational constants (GHz): 1.296, 0.320, 0.294

**CP(C)C1=CCCC1, C7H13P**

Harmonic vibrations (cm^-1): 60, 116, 151, 179, 206, 219, 249, 285, 322, 412, 489, 624, 686, 730, 815, 822, 825, 863, 884, 901, 922, 930, 964, 969, 1034, 1064, 1085, 1156, 1232, 1244, 1272, 1312, 1325, 1326, 1331, 1351, 1467, 1469, 1476, 1482, 1488, 1492, 1512, 1641, 3019, 3021, 3027, 3030, 3056, 3075, 3079, 3113, 3118, 3118, 3128, 3128, 3192
Zero-point energy: 4.989 eV
Entropy at 298.15 K (vibrations below 60 cm^-1 counted as 60): 398.9 J/(mol K)
Rotational constants (GHz): 3.265, 1.114, 0.927

**CP(C)C1=CCC[C@H]1C(C)(C)C, C11H21P**

Harmonic vibrations (cm^-1): 38, 50, 118, 142, 158, 198, 210, 230, 239, 244, 253, 263, 275, 293, 302, 346, 357, 392, 416, 438, 488, 583, 670, 687, 728, 760, 816, 826, 847, 863, 880, 910, 924, 944, 950, 953, 960, 964, 994, 1018, 1047, 1059, 1065, 1099, 1166, 1225, 1234, 1251, 1276, 1285, 1304, 1312, 1324, 1332, 1348, 1355, 1401, 1403, 1429, 1465, 1469, 1475, 1484, 1484, 1488, 1491, 1495, 1503, 1515, 1517, 1526, 1633, 3015, 3021, 3026, 3026, 3028, 3028, 3030, 3059, 3078, 3088, 3097, 3102, 3109, 3110, 3115, 3116, 3123, 3124, 3127, 3130, 3191
Zero-point energy: 8.055 eV
Entropy at 298.15 K (vibrations below 60 cm^-1 counted as 60): 492.3 J/(mol K)
Rotational constants (GHz): 1.147, 0.633, 0.504